# Dissociation curves (computed, gas phase, molecules kept rigid in the shapes that they have in contact, zero with the same shapes far apart, ±0.4 kJ/mol)

## NCC/C=N/O and benzonitrile, N#Cc1ccccc1, C···C

distance (Å): interaction energy (kJ/mol)
- 3.11: -11.6
- 3.31: -22.6
- 3.51: -25.1
- 3.71: -23.8
- 3.91: -20.9
- 4.21: -16.3
- 4.51: -12.4
- 5.01: -7.8
- 5.51: -5.0
- 6.51: -2.5
- 7.51: -1.4
- 9.51: -0.6

## CC[C@@H](Br)CCl and ammonia, N, Cl···N

- 3.14: -9.4
- 3.34: -14.7
- 3.54: -16.0
- 3.74: -15.2
- 3.94: -13.6
- 4.24: -10.6
- 4.54: -7.9
- 5.04: -4.6
- 5.54: -2.6
- 6.54: -0.9
- 7.54: -0.3
- 9.54: 0.0